Calculated positions (Å), a relaxed molecule. Atoms in the order of the SMILES, hydrogens last

## COC(=O)CSSCSC

Double bond: C3=O4

Positions:
C1 -0.829 2.295 1.497
O2 -1.411 0.997 1.328
C3 -0.557 -0.018 1.471
O4 0.600 0.105 1.784
C5 -1.238 -1.344 1.255
S6 -1.971 -1.595 -0.390
S7 -0.420 -2.229 -1.533
C8 0.058 -0.744 -2.471
S9 0.721 0.635 -1.544
C10 2.222 -0.122 -0.905
H11 -0.068 2.458 0.739
H12 -0.384 2.381 2.485
H13 -1.646 2.997 1.378
H14 -2.084 -1.420 1.938
H15 -0.533 -2.144 1.458
H16 0.789 -1.111 -3.195
H17 -0.811 -0.374 -3.008
H18 2.896 -0.382 -1.718
H19 1.976 -0.998 -0.310
H20 2.692 0.613 -0.258